Geometry (computed, isolated molecules, Å, at the energy minimum):

C1CC[C@@]23OCN[C@H]2CCC[C@H]3C1, C11H19NO

Rotational constants (GHz): 1.113, 0.876, 0.622

32
C1CC[C@@]23OCN[C@H]2CCC[C@H]3C1 C11H19NO
H -2.45 -0.36 -2.22
H -2.45 -0.96 2.44
H -1.26 -0.03 3.39
C -1.44 -0.53 2.44
H -0.38 0.87 -2.79
H -1.71 2.00 -2.61
H -1.02 2.61 -0.36
H -1.67 -1.54 -0.19
H -0.85 -2.30 1.66
C -0.30 2.07 -0.99
H 1.21 -2.25 -0.07
C 0.51 1.14 -0.08
H 2.22 -2.18 1.37
H 3.28 -0.96 -0.59
H -0.33 -1.24 -1.29
H 3.03 0.03 0.83
C 1.63 -1.58 0.68
C -1.08 1.31 -2.06
H 0.89 1.72 0.76
N -0.44 -1.56 2.22
O -1.32 0.48 1.41
C 1.72 0.51 -0.81
C -1.92 0.20 -1.44
H -2.67 0.64 -0.78
C 0.54 -0.84 1.41
C -0.33 0.01 0.49
H 2.39 1.31 -1.13
H 0.36 2.81 -1.44
C 2.51 -0.50 0.03
H 1.02 -0.13 2.09
C -1.05 -0.75 -0.63
H 1.38 0.02 -1.73

CC(=O)Oc1ccc(C=O)nn1, C7H6N2O3

Rotational constants (GHz): 3.353, 0.458, 0.421

18
CC(=O)Oc1ccc(C=O)nn1 C7H6N2O3
H 1.60 -2.23 -1.22
C -3.30 1.84 -0.06
C -2.27 0.76 0.04
O -2.46 -0.41 0.20
O 3.91 -2.57 -0.05
C 0.07 0.47 0.05
H -3.18 2.37 -1.01
N 0.95 0.87 0.94
H 4.19 -1.14 1.35
H -0.56 -0.91 -1.49
H -4.29 1.40 0.00
O -1.01 1.31 -0.06
C 0.21 -0.64 -0.78
C 1.37 -1.36 -0.63
N 2.08 0.17 1.08
C 3.57 -1.59 0.57
H -3.15 2.56 0.74
C 2.28 -0.90 0.33

CC(C)[C@@H]1C[C@@H](CCCc2ccccc2)[C@@H](C(N)=O)[C@H](C(C)C)C1, C22H35NO

Rotational constants (GHz): 0.356, 0.121, 0.097

59
CC(C)[C@@H]1C[C@@H](CCCc2ccccc2)[C@@H](C(N)=O)[C@H](C(C)C)C1 C22H35NO
H 0.36 1.31 0.81
H -0.38 3.24 0.65
C 0.69 0.82 -0.11
H 0.35 -1.52 3.34
C -2.05 -0.16 6.29
C 1.61 -2.82 -0.92
H -0.98 -1.90 -4.48
C 0.87 -0.67 0.14
H 1.66 -0.79 0.90
C -1.42 2.92 -2.63
H -1.62 3.99 -2.70
N 2.83 -3.15 -0.43
C -1.06 3.29 -0.20
H -1.87 -1.24 2.23
H -0.04 -0.57 -5.15
C 1.40 -1.33 -1.16
H -2.37 2.41 -2.51
H 2.38 -0.87 -1.36
H 1.66 1.27 -0.36
H 1.11 -2.79 -3.43
C -0.28 1.12 -1.25
C -1.40 -0.73 5.20
C -1.36 2.02 5.57
H 3.54 -2.47 -0.27
H 0.81 0.08 2.81
C 1.02 -1.73 -3.65
H -1.41 -1.80 5.06
H -2.57 -0.80 6.99
C -0.39 -1.35 0.69
C -0.04 -0.53 3.09
H -1.26 0.68 -1.01
C 0.01 -1.60 -4.79
C -0.70 1.45 4.49
H -2.00 2.80 0.09
O 0.74 -3.65 -1.11
C 0.25 0.44 -2.52
H 1.18 0.93 -2.80
C -1.00 -0.66 1.90
H -0.17 2.09 3.79
H -1.14 -1.42 -0.10
H 3.01 -4.11 -0.19
C -2.03 1.21 6.48
C -0.71 0.07 4.29
H 0.31 -2.22 -5.63
H 3.15 -1.37 -3.33
H -2.54 1.65 7.33
C 2.39 -1.22 -4.09
H 0.48 3.07 -1.66
H 2.36 -0.16 -4.35
H -0.14 -2.38 0.95
H -1.38 0.33 1.64
H -0.45 0.59 -3.34
H -1.33 3.09 5.72
H -0.99 2.61 -3.58
H -1.28 4.34 -0.39
H -0.47 -1.55 -2.15
C -0.49 2.62 -1.45
H 2.71 -1.76 -4.99
C 0.49 -1.07 -2.36

CC(C)[C@@H]1C[C@H](CCCc2ccccc2)[C@@H](C(N)=O)[C@@H](C(C)C)C1, C22H35NO

Rotational constants (GHz): 0.368, 0.139, 0.116

59
CC(C)[C@@H]1C[C@H](CCCc2ccccc2)[C@@H](C(N)=O)[C@@H](C(C)C)C1 C22H35NO
C 2.53 3.13 -0.78
H 1.64 -1.69 3.25
C -1.09 -1.53 1.41
C 4.41 4.55 -0.21
H -4.02 -2.71 -3.18
C -0.03 -1.10 -1.35
H 2.56 -0.92 -0.41
H -3.93 -1.71 1.81
H 0.99 -1.85 1.11
H 1.10 2.85 0.80
H -1.58 -0.14 2.94
H -3.18 1.28 1.87
C -2.08 -2.22 -2.35
C -1.50 -3.61 -2.58
H -2.64 -2.58 0.34
C -1.48 -1.48 -1.13
H 5.34 5.03 -0.50
H 0.77 2.22 -1.58
H 4.15 3.60 -2.12
H 2.00 2.60 -2.77
H -2.05 -0.55 -1.04
C 0.53 -0.25 -0.21
C 1.85 2.22 -1.76
H 4.42 5.38 1.77
H -4.04 -1.30 -2.11
N 1.34 -0.74 3.33
H -3.92 -2.93 -1.43
C -2.58 0.62 1.24
O 0.55 1.11 2.32
H 1.66 -0.19 4.11
H -0.94 -2.30 2.18
H 2.28 4.28 2.40
C 3.89 4.75 1.06
C 0.33 -0.97 1.13
C 3.74 3.75 -1.12
H -1.88 -4.02 -3.52
C -2.09 -0.56 2.08
H -1.79 -4.29 -1.78
H -2.99 -2.18 3.23
H 2.40 0.61 0.44
H -1.03 -3.19 0.06
C 2.38 0.78 -1.70
H 0.59 -2.01 -1.44
H 3.47 0.82 -1.79
H -1.76 1.21 0.85
H 0.07 -0.56 -2.29
C 2.03 0.03 -0.41
H -0.41 -3.60 -2.64
H 2.02 0.22 -2.56
C -3.30 -1.33 2.62
C -1.61 -2.27 0.17
C -3.60 -2.29 -2.26
H -3.22 0.29 0.42
C 0.76 -0.09 2.29
H -3.92 -0.68 3.23
C 2.02 3.34 0.50
H -0.01 0.69 -0.17
H -1.83 -1.60 -3.22
C 2.69 4.14 1.41